Tautomeric equilibria, computed (gas phase, 298.15 K, ±0.6 kcal/mol)

| tautomer A | tautomer B | ΔH (A to B) (kcal/mol) | ΔG (A to B) (kcal/mol) |
| --- | --- | --- | --- |
| COC(O)=C1CCC(c2ccc(C#N)cc2)C1 | COC(=O)C1CCC(c2ccc(C#N)cc2)C1 | -27.5 | -26.6 |
| C[Si](C)(C)C=C(O)N=Cc1ccc(F)cc1 | C[Si](C)(C)CC(=O)N=Cc1ccc(F)cc1 | -14.6 | -15.0 |
| OCN(c1nn[nH]n1)C(O)(CO)SCF | OCN(c1nnn[nH]1)C(O)(CO)SCF | -5.3 | -4.7 |
| C#Cc1cccc(NC(=O)C=C(O)O)c1 | C#Cc1cccc(NC(=O)CC(=O)O)c1 | -9.0 | -10.0 |
| C#Cc1cccc(N=C(O)CC(=O)O)c1 | C#Cc1cccc(NC(=O)CC(=O)O)c1 | -12.3 | -12.7 |
| C#Cc1cccc(NC(O)=CC(=O)O)c1 | C#Cc1cccc(NC(=O)CC(=O)O)c1 | -7.7 | -8.7 |
| C#Cc1cccc(N=C(O)C=C(O)O)c1 | C#Cc1cccc(NC(=O)CC(=O)O)c1 | -21.2 | -22.1 |
| COC1=C(O)CCC(S(C)(=O)=O)C1 | COC1CC(S(C)(=O)=O)CCC1=O | -6.4 | -6.4 |
| COC1CC(S(C)(=O)=O)CC=C1O | COC1CC(S(C)(=O)=O)CCC1=O | -8.1 | -8.3 |
| CS(=O)C=CC#CO | CS(=O)C=CC=C=O | -31.8 | -30.9 |
| C=C(O)OC1NC1C(C)(C)C | CC(=O)OC1NC1C(C)(C)C | -24.5 | -25.2 |
| O=CCC(=NO)c1ccc([N+](=O)[O-])cc1 | O=CCC(N=O)c1ccc([N+](=O)[O-])cc1 | 18.6 | 18.1 |
| O=NC(C=CO)c1ccc([N+](=O)[O-])cc1 | O=CCC(N=O)c1ccc([N+](=O)[O-])cc1 | -8.5 | -8.5 |
| O=[N+]([O-])c1ccc(C(C=CO)=NO)cc1 | O=CCC(N=O)c1ccc([N+](=O)[O-])cc1 | 17.0 | 15.7 |
| O=CC=C(NO)c1ccc([N+](=O)[O-])cc1 | O=CCC(N=O)c1ccc([N+](=O)[O-])cc1 | 13.4 | 11.9 |
| [O-][N+](O)=C1C=Nc2cc(Br)ccc21 | O=[N+]([O-])c1c[nH]c2cc(Br)ccc12 | -16.2 | -16.0 |
| O=[N+]([O-])C1C=Nc2cc(Br)ccc21 | O=[N+]([O-])c1c[nH]c2cc(Br)ccc12 | -15.6 | -15.3 |
| CC(C)=C(O)C(O)OCS(C)(=O)=O | CC(C)C(O)C(=O)OCS(C)(=O)=O | -21.7 | -21.3 |
| CC(C)C(=O)C(O)OCS(C)(=O)=O | CC(C)C(O)C(=O)OCS(C)(=O)=O | -12.0 | -12.3 |
| CC(C)C(O)=C(O)OCS(C)(=O)=O | CC(C)C(O)C(=O)OCS(C)(=O)=O | -22.8 | -22.9 |
| CC(C)(C)C1CC(=[N+]([O-])O)C(=O)O1 | CC(C)(C)C1CC([N+](=O)[O-])C(=O)O1 | -4.0 | -4.8 |
| CC(C)(C)C1CC([N+](=O)[O-])=C(O)O1 | CC(C)(C)C1CC([N+](=O)[O-])C(=O)O1 | -8.9 | -9.7 |